Distorted molecules, calculated positions (bohr) and forces (hartree/bohr, ±0.00018). Atoms in the order of the SMILES, hydrogens last

## C=C[C@H](N/C=C\OC)c1ccc(Cl)cc1

Energy above the relaxed shape: 0.0130 hartree

atom x y z Fx Fy Fz
C1 3.934 -1.686 -4.848 -0.0010 0.0001 0.0008
C2 2.825 -2.139 -2.635 0.0008 0.0001 -0.0005
C3 0.833 -0.467 -1.499 -0.0007 -0.0007 -0.0015
N4 1.750 0.439 0.938 -0.0020 0.0021 0.0010
C5 0.241 2.222 2.174 0.0126 0.0010 0.0008
C6 1.179 4.172 3.473 0.0465 -0.0017 0.0004
O7 3.997 4.560 3.620 -0.0859 -0.0386 -0.0108
C8 4.431 7.039 4.202 0.0231 0.0237 0.0050
C9 -1.611 -1.928 -1.187 0.0001 -0.0001 0.0002
C10 -3.471 -1.791 -3.041 0.0003 0.0007 -0.0005
C11 -5.687 -3.184 -2.843 -0.0005 -0.0005 0.0004
C12 -6.033 -4.729 -0.751 0.0005 0.0000 0.0000
Cl13 -8.796 -6.463 -0.468 0.0002 0.0001 0.0000
C14 -4.204 -4.899 1.124 -0.0009 0.0000 -0.0005
C15 -1.997 -3.495 0.894 0.0001 0.0001 0.0004
H16 3.437 -0.045 -5.963 0.0001 0.0001 0.0000
H17 5.350 -2.945 -5.604 0.0003 -0.0002 -0.0001
H18 3.334 -3.786 -1.527 -0.0001 -0.0001 0.0000
H19 0.472 1.097 -2.816 0.0003 -0.0002 0.0004
H20 3.564 1.031 0.833 -0.0003 0.0001 0.0006
H21 -1.772 1.892 2.159 -0.0009 0.0006 -0.0005
H22 0.000 5.446 4.552 0.0063 0.0014 0.0009
H23 6.478 7.084 4.324 0.0030 0.0123 0.0030
H24 3.624 7.610 6.013 -0.0011 -0.0005 0.0010
H25 3.798 8.344 2.734 -0.0009 0.0003 -0.0007
H26 -3.190 -0.578 -4.665 -0.0001 -0.0001 0.0001
H27 -7.135 -3.071 -4.276 0.0001 0.0000 0.0000
H28 -4.519 -6.107 2.738 0.0002 -0.0001 0.0001
H29 -0.571 -3.585 2.354 0.0000 -0.0001 -0.0001

## COC(=O)C[C@H](C)C=[N+]=[N-]

Energy above the relaxed shape: 0.1036 hartree

atom x y z Fx Fy Fz
C1 0.402 -5.617 -3.181 -0.0662 -0.0166 0.0695
O2 1.677 -3.530 -2.171 -0.0184 0.0059 -0.0014
C3 0.128 -1.581 -1.666 -0.0466 -0.0012 -0.0134
O4 -2.141 -1.422 -2.146 0.0308 -0.0209 0.0001
C5 1.458 0.465 -0.498 0.0565 0.0654 -0.0396
C6 -0.290 2.565 0.701 0.1108 0.0015 0.0072
C7 1.545 4.804 1.705 -0.0670 -0.0432 0.0277
C8 -1.440 1.422 2.722 -0.0062 -0.0497 0.1591
N9 -3.651 0.459 2.887 0.1470 0.0664 -0.0236
N10 -5.570 -0.145 2.728 -0.1893 -0.0683 -0.0051
H11 -0.460 -5.410 -4.884 -0.0250 0.0276 -0.0517
H12 1.717 -6.973 -3.525 0.0389 -0.0439 0.0053
H13 -1.403 -6.337 -1.869 0.0555 0.0176 -0.0268
H14 3.079 -0.372 0.644 -0.0249 0.0222 -0.0031
H15 2.514 1.495 -2.254 -0.0175 -0.0252 0.0358
H16 -1.810 3.278 -0.251 -0.0237 0.0209 -0.0543
H17 0.343 6.160 2.605 -0.0109 0.0094 0.0063
H18 2.870 4.284 3.157 0.0104 -0.0109 -0.0056
H19 2.179 5.643 0.129 0.0404 0.0301 -0.0525
H20 -0.630 1.024 4.688 0.0055 0.0127 -0.0339